## Bonds broken and formed (calculated, isolated molecules, 298.15 K, bond dissociation enthalpies in kJ/mol, machine-learned potential, ±1.9 kJ/mol)

C#CCSCO + BrBr → C#CBr + OCSCBr
Broken: C-C in C#CCSCO 491.5, Br-Br in BrBr 192.5
Formed: C-Br in C#CBr 398.6, C-Br in OCSCBr 265.7
ΔH = 684.0 - 664.3 = 19.7 kJ/mol